Bonds broken and formed (computed, gas phase, 298.15 K, bond dissociation enthalpies in kJ/mol, ±3 kJ/mol)

C#CCc1cccc(OP(=O)(OC)OC)c1 + C -> C#CCC + COP(=O)(OC)Oc1ccccc1: ΔH 18.3 kJ/mol
  broken: C-C in C#CCc1cccc(OP(=O)(OC)OC)c1 382.4, C-H in C 438.0
  formed: C-C in C#CCC 330.1, C-H in COP(=O)(OC)Oc1ccccc1 472.0